**Reaction thermochemistry (calculated, gas phase, 298.15 K, ±0.7 kcal/mol)**

{"reaction": "ClC1CCN(c2ccccc2)CC1 + chlorine, ClCl -> ClC1CCN(c2ccccc2)C(Cl)C1 + hydrogen chloride, Cl", "reaction_enthalpy_kcal_per_mol": -30.8}
{"reaction": "ClC1CCN(c2ccccc2)CC1 -> C1=CCN(c2ccccc2)CC1 + hydrogen chloride, Cl", "reaction_enthalpy_kcal_per_mol": 16.5}
{"reaction": "ClN1CCC(C2CC2)CC1 + hydrogen, [H][H] -> CC(C)C1CCN(Cl)CC1", "reaction_enthalpy_kcal_per_mol": -35.9}
{"reaction": "ClN1CCC(C2CC2)CC1 + chlorine, ClCl -> ClN1CCC(Cl)(C2CC2)CC1 + hydrogen chloride, Cl", "reaction_enthalpy_kcal_per_mol": -32.4}
{"reaction": "ClN1CCC(Cc2ccccc2)CC1 + nitric acid, O[N+](=O)[O-] -> O=[N+]([O-])c1ccccc1CC1CCN(Cl)CC1 + water, O", "reaction_enthalpy_kcal_per_mol": -28.3}
{"reaction": "ClN1CCC(Cc2ccccc2)CC1 + chlorine, ClCl -> Clc1ccccc1CC1CCN(Cl)CC1 + hydrogen chloride, Cl", "reaction_enthalpy_kcal_per_mol": -30.1}
{"reaction": "ClN1CCC(c2ccccc2)CC1 + nitric acid, O[N+](=O)[O-] -> O=[N+]([O-])c1ccc(C2CCN(Cl)CC2)cc1 + water, O", "reaction_enthalpy_kcal_per_mol": -30.7}
{"reaction": "ClN1CCC(c2ccccc2)CC1 + chlorine, ClCl -> ClN1CCC(Cl)(c2ccccc2)CC1 + hydrogen chloride, Cl", "reaction_enthalpy_kcal_per_mol": -30.1}
{"reaction": "ClN1CCCCC1 + chlorine, ClCl -> ClC1CCCN(Cl)C1 + hydrogen chloride, Cl", "reaction_enthalpy_kcal_per_mol": -30.6}
{"reaction": "ClN1CCCCC1 + chlorine, ClCl -> ClC1CCCCN1Cl + hydrogen chloride, Cl", "reaction_enthalpy_kcal_per_mol": -28.5}
{"reaction": "FC(F)(F)C1CCN(C2CC2)CC1 + hydrogen, [H][H] -> CCCN1CCC(C(F)(F)F)CC1", "reaction_enthalpy_kcal_per_mol": -34.2}
{"reaction": "FC(F)(F)C1CCN(C2CC2)CC1 + hydrogen, [H][H] -> CC(C)N1CCC(C(F)(F)F)CC1", "reaction_enthalpy_kcal_per_mol": -35.0}